Reaction thermochemistry (computed, gas phase, 298.15 K, from a machine-learned potential, ±0.6 kcal/mol):

reaction,type,reaction enthalpy (kcal/mol)
N#CC1CC(O)C(=O)O1 + ClCl (chlorine) ⇌ N#CC1OC(=O)C(O)C1Cl + Cl (hydrogen chloride),chlorination of a saturated carbon,-24.8
N#CC1CC(O)C(=O)O1 + O (water) ⇌ NC(=O)C1CC(O)C(=O)O1,addition of water to the C≡N bond,-24.6
N#CC1CC(O)C(=O)O1 ⇌ N#CC1CC(=O)C(=O)O1 + [H][H] (hydrogen),loss of hydrogen from the alcohol,25.2
N#CC1CC(O)C(=O)O1 + ClCl (chlorine) ⇌ N#CC1CC(O)(Cl)C(=O)O1 + Cl (hydrogen chloride),chlorination of a saturated carbon,-31.2
N#CC1CC(O)C(=O)O1 ⇌ N#CC1C=CC(=O)O1 + O (water),loss of water,7.7
N#CC1CC(O)C(=O)O1 + C (methane) ⇌ C#N (hydrogen cyanide) + CC1CC(O)C(=O)O1,exchange of groups with methane,-0.1